Molecules relaxed and distorted, calculated positions (bohr). Atoms in the order of the SMILES, hydrogens last

## CS(=O)(=O)C(=N)Cc1ccc(C#N)cc1

0.1209 hartree higher:
atom	x (bohr)	y (bohr)	z (bohr)
C1	2.327	3.436	-0.232
S2	2.750	2.827	3.072
O3	3.210	5.049	4.294
O4	4.836	0.663	3.157
C5	-0.086	1.479	3.961
N6	-1.712	2.703	5.312
C7	-0.553	-1.358	3.682
C8	-0.931	-1.743	0.745
C9	0.894	-3.086	-0.567
C10	0.669	-3.505	-3.177
C11	-1.564	-2.496	-4.447
C12	-1.633	-2.886	-7.214
N13	-1.908	-3.074	-9.161
C14	-3.289	-1.150	-3.034
C15	-2.988	-0.758	-0.605
H16	0.828	4.797	-0.311
H17	2.046	1.850	-1.192
H18	4.182	4.468	-0.666
H19	-0.796	4.459	5.625
H20	-2.321	-1.730	4.675
H21	0.921	-2.401	4.215
H22	2.349	-3.880	0.384
H23	2.051	-4.538	-4.080
H24	-4.858	-0.203	-4.164
H25	-4.534	0.411	0.523

Relaxed:
atom	x (bohr)	y (bohr)	z (bohr)
C1	2.404	3.537	-0.210
S2	2.894	2.735	2.994
O3	3.261	5.051	4.355
O4	4.712	0.727	3.123
C5	-0.108	1.467	4.094
N6	-1.550	2.849	5.401
C7	-0.648	-1.260	3.516
C8	-0.951	-1.735	0.724
C9	0.843	-3.120	-0.615
C10	0.594	-3.479	-3.201
C11	-1.469	-2.438	-4.470
C12	-1.725	-2.779	-7.147
N13	-1.925	-3.044	-9.310
C14	-3.287	-1.057	-3.143
C15	-3.017	-0.715	-0.560
H16	0.818	4.836	-0.331
H17	2.082	1.838	-1.312
H18	4.143	4.471	-0.794
H19	-0.759	4.598	5.639
H20	-2.370	-1.746	4.533
H21	0.905	-2.396	4.251
H22	2.464	-3.886	0.368
H23	1.989	-4.546	-4.244
H24	-4.884	-0.269	-4.139
H25	-4.416	0.362	0.475

## COC/C(=N/CS(C)(=O)=O)OC

0.0196 hartree higher:
atom	x (bohr)	y (bohr)	z (bohr)
C1	-0.129	-2.453	-4.163
O2	-2.702	-2.444	-3.406
C3	-2.884	-2.637	-0.738
C4	-1.866	-0.375	0.622
N5	-0.029	-0.643	2.101
C6	0.972	1.536	3.262
S7	3.827	2.386	1.625
C8	5.826	-0.273	2.123
O9	4.939	4.521	3.005
O10	3.322	2.581	-0.995
O11	-2.942	1.829	0.238
C12	-5.424	1.983	-1.017
H13	0.834	-0.733	-3.380
H14	-0.103	-2.264	-6.182
H15	0.941	-4.007	-3.570
H16	-4.881	-2.946	-0.287
H17	-1.838	-4.337	-0.013
H18	-0.212	3.263	3.158
H19	1.558	1.138	5.226
H20	6.291	-0.457	4.147
H21	7.484	0.085	1.089
H22	4.852	-1.975	1.392
H23	-5.670	3.916	-1.275
H24	-5.154	1.050	-3.005
H25	-6.853	1.198	0.043

Relaxed:
atom	x (bohr)	y (bohr)	z (bohr)
C1	-0.139	-2.347	-4.178
O2	-2.701	-2.458	-3.376
C3	-2.919	-2.710	-0.736
C4	-1.917	-0.424	0.645
N5	-0.014	-0.695	2.095
C6	1.019	1.537	3.257
S7	3.874	2.394	1.657
C8	5.838	-0.258	2.140
O9	4.932	4.515	2.972
O10	3.343	2.567	-0.998
O11	-2.981	1.846	0.241
C12	-5.353	1.986	-1.050
H13	0.824	-0.679	-3.436
H14	-0.176	-2.266	-6.227
H15	0.879	-4.040	-3.576
H16	-4.922	-2.989	-0.341
H17	-1.860	-4.336	-0.037
H18	-0.145	3.236	3.155
H19	1.548	1.160	5.209
H20	6.260	-0.420	4.143
H21	7.552	0.108	1.069
H22	4.864	-1.922	1.437
H23	-5.744	3.987	-1.242
H24	-5.236	1.099	-2.898
H25	-6.835	1.107	0.075

## O=[N+]([O-])c1ccc([C@H]2N[C@@H]2C(F)F)cc1

Relaxed:
atom	x (bohr)	y (bohr)	z (bohr)
O1	5.771	5.841	4.270
N2	4.552	6.158	2.335
O3	4.423	8.149	1.171
C4	3.139	3.991	1.334
C5	1.741	4.300	-0.859
C6	0.414	2.241	-1.790
C7	0.492	-0.082	-0.546
C8	-0.998	-2.231	-1.558
N9	-0.534	-4.737	-0.448
C10	-2.946	-3.484	0.022
C11	-5.303	-4.473	-1.195
F12	-7.011	-2.577	-1.418
F13	-4.792	-5.333	-3.563
C14	1.927	-0.339	1.647
C15	3.262	1.705	2.605
H16	1.710	6.112	-1.791
H17	-0.689	2.440	-3.500
H18	-1.396	-2.168	-3.564
H19	-0.754	-6.066	-1.814
H20	-3.214	-2.831	1.941
H21	-6.189	-6.007	-0.149
H22	2.011	-2.158	2.572
H23	4.391	1.551	4.295

0.0613 hartree higher:
atom	x (bohr)	y (bohr)	z (bohr)
O1	5.849	5.738	4.166
N2	4.474	6.255	2.234
O3	4.426	8.048	1.183
C4	3.163	4.128	1.423
C5	1.733	4.398	-0.836
C6	0.452	2.327	-1.815
C7	0.502	-0.019	-0.498
C8	-0.915	-2.205	-1.544
N9	-0.532	-4.847	-0.543
C10	-3.070	-3.462	0.053
C11	-5.258	-4.518	-1.219
F12	-7.025	-2.670	-1.571
F13	-4.818	-5.399	-3.589
C14	1.937	-0.247	1.748
C15	3.298	1.823	2.716
H16	1.783	6.182	-1.734
H17	-0.638	2.405	-3.525
H18	-1.459	-2.087	-3.445
H19	-0.857	-6.074	-1.755
H20	-3.208	-2.698	1.869
H21	-6.157	-6.083	-0.131
H22	2.137	-2.152	2.560
H23	4.248	1.692	4.382

## CC(=O)NCC(=O)N=[N+]=[N-]

0.0584 hartree higher:
atom	x (bohr)	y (bohr)	z (bohr)
C1	2.647	-0.667	-5.069
C2	0.877	0.900	-3.239
O3	-0.015	2.875	-3.783
N4	0.443	-0.051	-1.116
C5	-1.074	1.117	0.892
C6	-1.193	-0.426	3.103
O7	-0.198	-2.246	3.621
N8	-2.532	0.708	5.151
N9	-2.643	-0.706	6.935
N10	-2.964	-1.630	8.939
H11	4.122	0.594	-5.854
H12	3.343	-2.213	-4.160
H13	1.429	-1.218	-6.639
H14	1.205	-1.790	-0.491
H15	-0.271	3.005	1.361
H16	-3.030	1.366	0.168

Relaxed:
atom	x (bohr)	y (bohr)	z (bohr)
C1	2.552	-0.585	-5.048
C2	0.930	0.926	-3.261
O3	0.055	2.985	-3.814
N4	0.469	-0.152	-0.981
C5	-1.054	1.130	0.856
C6	-1.166	-0.431	3.224
O7	-0.118	-2.437	3.503
N8	-2.662	0.763	5.087
N9	-2.777	-0.514	7.078
N10	-2.995	-1.513	8.934
H11	4.060	0.625	-5.741
H12	3.357	-2.262	-4.177
H13	1.402	-1.144	-6.657
H14	1.213	-1.828	-0.489
H15	-0.292	2.992	1.314
H16	-2.975	1.447	0.175